Enthalpies of isomers, calculated (gas phase, 298.15 K):

**C9H9N7O3S (±1.3 kJ/mol)**

isomer,relative enthalpy (kJ/mol)
CO[C@@](O)(C#N)c1nncc([C@@H](O)c2nnns2)c1N,7.3
CO[C@@](O)(C#N)c1nncc([C@H](O)c2nnns2)c1N,0.0

**C4H8FNO3 (±1.7 kJ/mol)**

isomer,relative enthalpy (kJ/mol)
CC(=O)NC(O)(O)CF,0.0
N[C@@](O)(CF)CC(=O)O,2.3
N[C@@H](F)C(=O)OCCO,69.5
O=C(O)[C@@H](CCO)NF,223.5

**C13H19F3N2O2 (±1.3 kJ/mol)**

isomer,relative enthalpy (kJ/mol)
Cc1nnc([C@@H](O)[C@@H]2CCCC[C@H](C(F)(F)F)CC2)o1,0.4
Cc1nnc([C@@H](O)[C@H]2CCCC[C@H](C(F)(F)F)CC2)o1,9.2
Cc1nnc([C@@H](O)[C@@H]2CCCC[C@@H](C(F)(F)F)CC2)o1,3.0
Cc1nnc([C@@H](O)[C@H]2CCCC[C@@H](C(F)(F)F)CC2)o1,0.0

**C10H12ClN3 (±1 kJ/mol)**

isomer,relative enthalpy (kJ/mol)
ClC1(/C=N/c2ncccn2)CCCC1,0.0
ClC1(/C=N\c2ncccn2)CCCC1,18.1

**C6H14N2OSi (±0.8 kJ/mol)**

isomer,relative enthalpy (kJ/mol)
CC(=O)NCN(C)/C=C/[SiH3],0.0
CC(=O)NCN(C)/C=C\[SiH3],14.3

**C9H8N2O (±2 kJ/mol)**

isomer,relative enthalpy (kJ/mol)
Nc1cc(-c2ccccc2)on1,62.3
Cc1cc(-c2ccncc2)no1,82.4
N#CC/C(O)=C/c1ccncc1,33.2
COc1ccc2nccnc2c1,0.0
CC(C)c1cc(C#N)oc1C#N,71.9

**C6H9NO (±1.5 kJ/mol)**

isomer,relative enthalpy (kJ/mol)
N#CCOCC1CC1,139.6
C=C(C)[C@@H]1CN1C=O,126.2
C[C@@H](CC#N)CC=O,0.0
C#CC(=O)CN(C)C,221.6

**C11H12N2O3 (±1.1 kJ/mol)**

isomer,relative enthalpy (kJ/mol)
CC(=O)N[C@@H]1C(=O)OC[C@H]1c1ccncc1,9.2
CC(=O)N[C@@H]1C(=O)OC[C@@H]1c1ccncc1,0.0